Computed conformers of CC(C)(C)c1cccc(S(=O)(=O)NCF)c1 (isolated molecules, atoms numbered as in the SMILES, hydrogens last, machine-learned potential, ±0.004 eV)

conformer: shape | energy above the lowest (eV)
1: C1-C2-C5-C6 0°; C8-C9-S10-O11 -154°; C9-S10-N13-C14 78°; S10-N13-C14-F15 -79° | 0.000
2: C1-C2-C5-C6 -2°; C8-C9-S10-O11 -162°; C9-S10-N13-C14 -77°; S10-N13-C14-F15 80° | 0.014
3: C1-C2-C5-C6 -179°; C8-C9-S10-O11 -22°; C9-S10-N13-C14 -75°; S10-N13-C14-F15 80° | 0.014
4: C1-C2-C5-C6 -180°; C8-C9-S10-O11 -21°; C9-S10-N13-C14 -106°; S10-N13-C14-F15 -82° | 0.104
5: C1-C2-C5-C6 -121°; C8-C9-S10-O11 -158°; C9-S10-N13-C14 -106°; S10-N13-C14-F15 -81° | 0.106